**Calculated effects of one substituent (gas phase, 298.15 K, machine-learned potential, ±0.6 kcal/mol)**

Addition of bromine to the C=C bond with BrBr

- H: BrC1C=CCC1 | BrC1CCC(Br)C1Br | -25.0
- methoxy: COC1=CCCC1Br | COC1(Br)C(Br)CCC1Br | -23.5
- phenoxy: BrC1CCC=C1Oc1ccccc1 | BrC1CCC(Br)C1(Br)Oc1ccccc1 | -22.3
- 4-fluorophenyl: Fc1ccc(C2=CCCC2Br)cc1 | Fc1ccc(C2(Br)C(Br)CCC2Br)cc1 | -20.7
- acetyl: CC(=O)C1=CCCC1Br | CC(=O)C1(Br)C(Br)CCC1Br | -20.0
- methylsulfonyl: CS(=O)(=O)C1=CCCC1Br | CS(=O)(=O)C1(Br)C(Br)CCC1Br | -17.9

Bond dissociation enthalpy

substituent: molecule | product | bond dissociation enthalpy (kcal/mol)
- 4-chlorophenyl: CSCC(N)c1ccc(Cl)cc1 | [CH2]SC + N[CH]c1ccc(Cl)cc1 | 64.9
- propynyl: CC#CC(N)CSC | CC#C[CH]N + [CH2]SC | 65.2
- methylsulfonyl: CSCC(N)S(C)(=O)=O | [CH2]SC + CS(=O)(=O)[CH]N | 73.7
- H: CSCCN | [CH2]SC + [CH2]N | 75.4
- allyl: C=CCC(N)CSC | C=CC[CH]N + [CH2]SC | 75.4
- 2-oxopropyl: CSCC(N)CC(C)=O | [CH2]SC + CC(=O)C[CH]N | 76.2
- cyanomethyl: CSCC(N)CC#N | [CH2]SC + N#CC[CH]N | 76.4
- hydroxymethyl: CSCC(N)CO | [CH2]SC + N[CH]CO | 77.2
- hydroxy: CSCC(N)O | [CH2]SC + N[CH]O | 80.8

Exchange of bromine for chlorine with Cl

substituent: molecule | product | reaction enthalpy (kcal/mol)
- H: CC(Br)Oc1ccccc1 | CC(Cl)Oc1ccccc1 + Br | 1.4
- acetyl: CC(=O)CC(Br)Oc1ccccc1 | CC(=O)CC(Cl)Oc1ccccc1 + Br | 1.5
- methyl: CCC(Br)Oc1ccccc1 | CCC(Cl)Oc1ccccc1 + Br | 1.5
- methoxymethyl: COCCC(Br)Oc1ccccc1 | COCCC(Cl)Oc1ccccc1 + Br | 1.5
- cyanomethyl: N#CCCC(Br)Oc1ccccc1 | N#CCCC(Cl)Oc1ccccc1 + Br | 1.6
- isopropenyl: C=C(C)CC(Br)Oc1ccccc1 | C=C(C)CC(Cl)Oc1ccccc1 + Br | 1.7
- methoxy: COCC(Br)Oc1ccccc1 | COCC(Cl)Oc1ccccc1 + Br | 1.7